Conformers, calculated (gas phase, atoms numbered as in the SMILES, hydrogens last, ±0.4 kJ/mol):

NC(=O)c1cncc(C(F)(F)F)c1:

conformer: shape, ΔE (kJ/mol)
1: H14-N1-C2-O3 162°; N1-C2-C4-C5 -20°; C7-C8-C9-F10 32°, 0.0
2: H14-N1-C2-O3 9°; N1-C2-C4-C5 160°; C7-C8-C9-F10 86°, 2.0

C[P@@](C[N+](=O)[O-])[C@@H](CO)n1cccc1:

1: C1-P2-C3-N4 32°; P2-C3-N4-O5 79°; C1-P2-C7-C8 75°; P2-C7-C8-O9 -179°; C7-C8-O9-H23 -58°, 0.0
2: C1-P2-C3-N4 32°; P2-C3-N4-O5 -102°; C1-P2-C7-C8 80°; P2-C7-C8-O9 -62°; C7-C8-O9-H23 -73°, 6.6
3: C1-P2-C3-N4 -140°; P2-C3-N4-O5 109°; C1-P2-C7-C8 -174°; P2-C7-C8-O9 67°; C7-C8-O9-H23 -82°; hydrogen bond O9-H···O6 1.90 Å, 11.5
4: C1-P2-C3-N4 -79°; P2-C3-N4-O5 -92°; C1-P2-C7-C8 79°; P2-C7-C8-O9 -175°; C7-C8-O9-H23 -61°, 13.8
5: C1-P2-C3-N4 -88°; P2-C3-N4-O5 73°; C1-P2-C7-C8 180°; P2-C7-C8-O9 -171°; C7-C8-O9-H23 -60°, 17.0

C[P@@](C[N+](=O)[O-])[C@H](CO)n1cccc1:

1: C1-P2-C3-N4 55°; P2-C3-N4-O5 86°; C1-P2-C7-C8 -180°; P2-C7-C8-O9 57°; C7-C8-O9-H23 54°; hydrogen bond O9-H···O5 2.12 Å, 0.0
2: C1-P2-C3-N4 35°; P2-C3-N4-O5 79°; C1-P2-C7-C8 171°; P2-C7-C8-O9 59°; C7-C8-O9-H23 -178°, 8.3
3: C1-P2-C3-N4 43°; P2-C3-N4-O5 -95°; C1-P2-C7-C8 -164°; P2-C7-C8-O9 -42°; C7-C8-O9-H23 -172°, 10.9
4: C1-P2-C3-N4 -174°; P2-C3-N4-O5 104°; C1-P2-C7-C8 90°; P2-C7-C8-O9 -54°; C7-C8-O9-H23 177°, 11.6
5: C1-P2-C3-N4 -145°; P2-C3-N4-O5 106°; C1-P2-C7-C8 -173°; P2-C7-C8-O9 73°; C7-C8-O9-H23 -88°; hydrogen bond O9-H···O6 1.91 Å, 13.2

C#CCS(=O)(=O)NCSC:

1: C2-C3-S4-O5 59°; C3-S4-N7-C8 101°; S4-N7-C8-S9 109°; N7-C8-S9-C10 -68°, 0.0
2: C2-C3-S4-O5 62°; C3-S4-N7-C8 -64°; S4-N7-C8-S9 -158°; N7-C8-S9-C10 67°, 2.0
3: C2-C3-S4-O5 171°; C3-S4-N7-C8 -104°; S4-N7-C8-S9 172°; N7-C8-S9-C10 -68°, 4.8
4: C2-C3-S4-O5 -57°; C3-S4-N7-C8 95°; S4-N7-C8-S9 -136°; N7-C8-S9-C10 67°, 6.3

CO[C@@H]1C[C@@H](NN)CCN1CO:

1: C1-O2-C3-C4 -67°; C4-C5-N6-N7 -59°; C5-N6-N7-H21 -150°; C9-N10-C11-O12 -57°; N10-C11-O12-H29 -48°; O2 on C3 axial; N6 on C5 equatorial; C11 on N10 equatorial; hydrogen bond O12-H···O2 2.05 Å, 0.0
2: C1-O2-C3-C4 -75°; C4-C5-N6-N7 -169°; C5-N6-N7-H21 -155°; C9-N10-C11-O12 73°; N10-C11-O12-H29 49°; O2 on C3 axial; N6 on C5 equatorial; C11 on N10 equatorial, 9.8
3: C1-O2-C3-C4 -75°; C4-C5-N6-N7 -62°; C5-N6-N7-H21 33°; C9-N10-C11-O12 73°; N10-C11-O12-H29 51°; O2 on C3 axial; N6 on C5 equatorial; C11 on N10 equatorial, 10.6
4: C1-O2-C3-C4 -72°; C4-C5-N6-N7 68°; C5-N6-N7-H21 32°; C9-N10-C11-O12 73°; N10-C11-O12-H29 51°; O2 on C3 axial; N6 on C5 equatorial; C11 on N10 equatorial, 12.0
5: C1-O2-C3-C4 -96°; C4-C5-N6-N7 -63°; C5-N6-N7-H21 32°; C9-N10-C11-O12 65°; N10-C11-O12-H29 174°; O2 on C3 equatorial; N6 on C5 axial; C11 on N10 equatorial, 27.8

CO[C@@H]1C[C@H](NN)CCN1CO:

1: C1-O2-C3-C4 -69°; C4-C5-N6-N7 67°; C5-N6-N7-H21 87°; C9-N10-C11-O12 -56°; N10-C11-O12-H29 -50°; O2 on C3 axial; N6 on C5 axial; C11 on N10 equatorial; hydrogen bond N6-H···O2 2.29 Å; hydrogen bond O12-H···O2 2.06 Å, 0.0
2: C1-O2-C3-C4 -162°; C4-C5-N6-N7 59°; C5-N6-N7-H21 85°; C9-N10-C11-O12 -72°; N10-C11-O12-H29 -87°; O2 on C3 equatorial; N6 on C5 equatorial; C11 on N10 axial, 16.6
3: C1-O2-C3-C4 -168°; C4-C5-N6-N7 168°; C5-N6-N7-H21 -89°; C9-N10-C11-O12 77°; N10-C11-O12-H29 47°; O2 on C3 equatorial; N6 on C5 equatorial; C11 on N10 axial, 16.9
4: C1-O2-C3-C4 -94°; C4-C5-N6-N7 159°; C5-N6-N7-H21 -87°; C9-N10-C11-O12 164°; N10-C11-O12-H29 -53°; O2 on C3 axial; N6 on C5 axial; C11 on N10 equatorial, 18.0
5: C1-O2-C3-C4 55°; C4-C5-N6-N7 -55°; C5-N6-N7-H21 93°; C9-N10-C11-O12 -161°; N10-C11-O12-H29 -64°; O2 on C3 equatorial; N6 on C5 equatorial; C11 on N10 equatorial; hydrogen bond O12-H···O2 2.04 Å, 19.8